**Isomers, computed (isolated molecules, 298.15 K)**

C9H14S (±0.8 kJ/mol):

| isomer | ΔH relative to the lowest isomer listed (kJ/mol) |
| --- | --- |
| C=C(C)[C@H]1CCC=C[C@H]1S | 0 |
| C=C(C)[C@H]1CCC=C[C@@H]1S | 0 |

C16H13Cl (±1.1 kJ/mol):

| isomer | ΔH relative to the lowest isomer listed (kJ/mol) |
| --- | --- |
| Clc1ccc(/C=C\C=C\c2ccccc2)cc1 | 9 |
| Clc1ccc(/C=C/C=C/c2ccccc2)cc1 | 0 |
| Clc1ccc(/C=C\C=C/c2ccccc2)cc1 | 18 |
| Clc1ccc(/C=C/C=C\c2ccccc2)cc1 | 9 |

C6H11NO3S (±0.9 kJ/mol):

| isomer | ΔH relative to the lowest isomer listed (kJ/mol) |
| --- | --- |
| COC(=O)C/N=C(/CS)OC | 15 |
| COC(=O)C/N=C(\CS)OC | 0 |

C8H11NOS (±2 kJ/mol):

| isomer | ΔH relative to the lowest isomer listed (kJ/mol) |
| --- | --- |
| C=C[C@H](CC#N)S/C=C/CO | 180 |
| CS[C@@H]1C=C[C@@H](C(N)=O)C=C1 | 37 |
| CC(=O)C[C@H](N)c1cccs1 | 23 |
| COCCC(=N)c1cccs1 | 107 |
| CCC/C(=N\O)c1cccs1 | 157 |
| C[S@](=O)[C@@H]1C[C@H]1/C=C/CC#N | 232 |
| Nc1ccc([C@H](O)CS)cc1 | 0 |
| C=C[C@H](C#N)S/C=C\CCO | 184 |
| CC/C(Cc1cccs1)=N\O | 163 |
| COC[C@H]1N[C@@H]1c1cccs1 | 189 |
| OCC[C@H]1N[C@H]1c1cccs1 | 142 |
| C[S@](=O)/C=C/[C@H]1C[C@@H]1CC#N | 236 |

C7H10N3P (±2 kJ/mol):

| isomer | ΔH relative to the lowest isomer listed (kJ/mol) |
| --- | --- |
| CP(C)c1cc(CC#N)[nH]n1 | 0 |
| CP(C)/C=C/c1ccnnn1 | 161 |
| C=CC[P@](C)c1cncnn1 | 125 |

C9H13NSi (±0.9 kJ/mol):

| isomer | ΔH relative to the lowest isomer listed (kJ/mol) |
| --- | --- |
| [SiH3][C@H]1CC[C@@H]1c1ccncc1 | 0 |
| [SiH3][C@H]1CC[C@H]1c1ccncc1 | 2 |

C16H20N2O2 (±4 kJ/mol):

| isomer | ΔH relative to the lowest isomer listed (kJ/mol) |
| --- | --- |
| O=C(O/C=N/[C@H]1CCC[C@H]2CCC[C@@H]21)c1cccnc1 | 0 |
| O=C(N[C@H]1C[C@H]2CCC[C@H]3C[C@]32CO1)c1ccncc1 | 51 |

C8H11NO5 (±1 kJ/mol):

| isomer | ΔH relative to the lowest isomer listed (kJ/mol) |
| --- | --- |
| CC(=O)C/C=N\OC(=O)COC(C)=O | 0 |
| CC(=O)C/C=N/OC(=O)COC(C)=O | 4 |